# Conformers (computed, isolated molecules, atoms numbered as in the SMILES, hydrogens last, ±0.1 kcal/mol)

## C=C(C)CC(=O)OC(=O)CCCl

| conformer | shape | energy above the lowest (kcal/mol) |
| --- | --- | --- |
| 1 | C1-C2-C4-C5 117°; C2-C4-C5-O6 130°; C4-C5-O7-C8 -51°; C5-O7-C8-O9 -13°; O7-C8-C10-C11 -168° | 0.00 |
| 2 | C1-C2-C4-C5 118°; C2-C4-C5-O6 131°; C4-C5-O7-C8 -49°; C5-O7-C8-O9 -17°; O7-C8-C10-C11 160° | 0.46 |
| 3 | C1-C2-C4-C5 114°; C2-C4-C5-O6 -4°; C4-C5-O7-C8 170°; C5-O7-C8-O9 144°; O7-C8-C10-C11 -147° | 1.29 |
| 4 | C1-C2-C4-C5 -109°; C2-C4-C5-O6 -22°; C4-C5-O7-C8 42°; C5-O7-C8-O9 16°; O7-C8-C10-C11 48° | 1.34 |
| 5 | C1-C2-C4-C5 -106°; C2-C4-C5-O6 97°; C4-C5-O7-C8 164°; C5-O7-C8-O9 142°; O7-C8-C10-C11 -138° | 1.43 |

## CCc1nc(C(C)(C)C)cs1

| conformer | shape | energy above the lowest (kcal/mol) |
| --- | --- | --- |
| 1 | C1-C2-C3-N4 -64°; N4-C5-C6-C7 -59° | 0.00 |
| 2 | C1-C2-C3-N4 90°; N4-C5-C6-C7 -59° | 0.05 |
| 3 | C1-C2-C3-N4 30°; N4-C5-C6-C7 58° | 0.22 |
| 4 | C1-C2-C3-N4 152°; N4-C5-C6-C7 -59° | 0.29 |

## CO[C@@H](O[C@@H]1C[C@H](C(=O)OC(C)=O)SCN1)[C@@H]1CCC[C@H]1C

| conformer | shape | energy above the lowest (kcal/mol) |
| --- | --- | --- |
| 1 | C1-O2-C3-O4 68°; O2-C3-O4-C5 -148°; C3-O4-C5-C6 -160°; C6-C7-C8-O9 -4°; C7-C8-O10-C11 -156°; O4 on C5 equatorial; C8 on C7 equatorial | 0.00 |
| 2 | C1-O2-C3-O4 -62°; O2-C3-O4-C5 -64°; C3-O4-C5-C6 -102°; C6-C7-C8-O9 106°; C7-C8-O10-C11 -154°; O4 on C5 equatorial; C8 on C7 equatorial | 1.00 |
| 3 | C1-O2-C3-O4 166°; O2-C3-O4-C5 -51°; C3-O4-C5-C6 -54°; C6-C7-C8-O9 122°; C7-C8-O10-C11 -169°; O4 on C5 equatorial; C8 on C7 equatorial | 2.15 |
| 4 | C1-O2-C3-O4 -63°; O2-C3-O4-C5 -69°; C3-O4-C5-C6 -157°; C6-C7-C8-O9 -6°; C7-C8-O10-C11 163° | 2.65 |

## CO[C@@H](O[C@@H]1C[C@H](C(=O)OC(C)=O)SCN1)[C@H]1CCC[C@@H]1C

| conformer | shape | energy above the lowest (kcal/mol) |
| --- | --- | --- |
| 1 | C1-O2-C3-O4 69°; O2-C3-O4-C5 -148°; C3-O4-C5-C6 -165°; C6-C7-C8-O9 -33°; C7-C8-O10-C11 159°; hydrogen bond N16-H···O9 2.14 Å | 0.00 |
| 2 | C1-O2-C3-O4 149°; O2-C3-O4-C5 -94°; C3-O4-C5-C6 178°; C6-C7-C8-O9 106°; C7-C8-O10-C11 -153°; O4 on C5 equatorial; C8 on C7 equatorial | 0.66 |
| 3 | C1-O2-C3-O4 113°; O2-C3-O4-C5 -51°; C3-O4-C5-C6 -76°; C6-C7-C8-O9 23°; C7-C8-O10-C11 164°; O4 on C5 axial; C8 on C7 axial | 0.69 |
| 4 | C1-O2-C3-O4 114°; O2-C3-O4-C5 -60°; C3-O4-C5-C6 -71°; C6-C7-C8-O9 -3°; C7-C8-O10-C11 152°; O4 on C5 equatorial; C8 on C7 equatorial | 2.48 |
| 5 | C1-O2-C3-O4 159°; O2-C3-O4-C5 -87°; C3-O4-C5-C6 54°; C6-C7-C8-O9 122°; C7-C8-O10-C11 -169°; O4 on C5 equatorial; C8 on C7 equatorial | 2.99 |